Acidities of CC(=O)Oc1nc(O)co1, calculated (gas phase, 298.15 K, machine-learned potential, ±0.02 eV)

ion formed	atom	deprotonation enthalpy (eV)
CC(=O)Oc1nc([O-])co1	O	14.797
[CH2-]C(=O)Oc1nc(O)co1	C	15.345